# Isomers (calculated, isolated molecules, 298.15 K)

## C20H34N2O2 (±0.3 kcal/mol)

isomer: ΔH relative to the lowest isomer listed (kcal/mol)
- CN[C@@H]1CC[C@@H]2C[C@@H](OC(=O)[C@@]34CCC[C@@H]3CNCC4)C[C@@]2(C)C1: 7.1
- CN[C@@H]1CC[C@@H]2C[C@@H](OC(=O)[C@]34CCC[C@@H]3CNCC4)C[C@]2(C)C1: 6.1
- CN[C@@H]1CC[C@@H]2C[C@H](OC(=O)[C@]34CCC[C@@H]3CNCC4)C[C@]2(C)C1: 3.4
- CN[C@@H]1CC[C@@H]2C[C@@H](OC(=O)[C@@]34CCC[C@@H]3CNCC4)C[C@]2(C)C1: 0.0

## C12H22N8OS (±0.3 kcal/mol)

- CC(=O)[C@@H]1CCS[C@H]2CNCN(CN)[C@]2(Nc2nnn[nH]2)C1: 2.5
- CC(=O)[C@@H]1CCS[C@@H]2CNCN(CN)[C@@]2(Nc2nnn[nH]2)C1: 1.5
- CC(=O)[C@@H]1CCS[C@@H]2CNCN(CN)[C@]2(Nc2nnn[nH]2)C1: 1.0
- CC(=O)[C@@H]1CCS[C@H]2CNCN(CN)[C@@]2(Nc2nnn[nH]2)C1: 0.0

## C12H22OSi (±0.2 kcal/mol)

- C[Si](C)(C)[C@@H]1CC[C@H](C2CCC2)C1=O: 0.1
- C[Si](C)(C)[C@@H]1CC[C@@H](C2CCC2)C1=O: 0.0

## C6H8N2O2 (±0.2 kcal/mol)

- C/N=C(/C#N)CCC(=O)O: 3.8
- C/N=C(\C#N)CCC(=O)O: 0.0

## C15H19N3O5S (±1 kcal/mol)

- C#CCn1ccc(S(=O)(=O)CN(CCCOC#C)C[N+](=O)[O-])c1C: 160.6
- O=[N+]([O-])c1nnccc1S(=O)(=O)[C@@H]1CCC[C@@H]2[C@@H]3COCC[C@@H]3[C@H]21: 112.6
- C=Cc1ncc([C@@H](CCO)Cc2ccnnc2S(=O)(=O)COC)o1: 50.8
- CS(=O)(=O)c1cc2onnc2cc1[C@@H](O)[C@@H]1C[C@@H]2CCCO[C@@H]2N1: 26.8
- COC(=O)Oc1nc2oncc2c(S)c1N(C)C1(CO)CCCC1: 15.1
- CC(=O)N(/C=N/O)[C@@]1(O)C[C@@H](C(N)=O)S[C@H]1COc1ccccc1: 0.0

## C8H10FNOS (±0.5 kcal/mol)

- NC(=O)[C@@H]1CSCC[C@H]1C#CF: 46.2
- CO/C(Cc1cccs1)=N/CF: 23.7
- CCOc1ccc(SC)nc1F: 14.2
- CN(Cc1cccs1)C(=O)CF: 12.0
- O=C(Cc1cccs1)NCCF: 0.0

## C18H26N4S (±0.3 kcal/mol)

- CS[C@@]12CCc3c[nH]cc3C[C@@H]1C[C@H](CCCc1nc[nH]n1)C2: 2.0
- CS[C@@]12CCc3c[nH]cc3C[C@@H]1C[C@@H](CCCc1nc[nH]n1)C2: 1.9
- CS[C@@]12CCc3c[nH]cc3C[C@H]1C[C@@H](CCCc1nc[nH]n1)C2: 0.5
- CS[C@@]12CCc3c[nH]cc3C[C@H]1C[C@H](CCCc1nc[nH]n1)C2: 0.0

## C19H21NO2S (±0.3 kcal/mol)

- Cc1c(NC(=O)[C@@]23CCCC[C@H]2OCS3)ccc2ccccc12: 1.8
- Cc1c(NC(=O)[C@@]23CCCC[C@@H]2OCS3)ccc2ccccc12: 0.0